Calculated isomers (gas phase, 298.15 K):

**C8H15NSi (±0.2 kcal/mol)**

isomer	ΔH relative to the lowest isomer listed (kcal/mol)
C[Si](C)(C)[C@@H]1CC[C@H]1C#N	0.3
C[Si](C)(C)[C@@H]1CC[C@@H]1C#N	0.0

**C10H8ClFO2 (±0.2 kcal/mol)**

isomer	ΔH relative to the lowest isomer listed (kcal/mol)
O=C1OC[C@@H](Cl)[C@H]1c1ccc(F)cc1	0.9
O=C1OC[C@@H](Cl)[C@@H]1c1ccc(F)cc1	0.0

**C9H15N3O4S2 (±0.8 kcal/mol)**

isomer	ΔH relative to the lowest isomer listed (kcal/mol)
CCO[C@@]1(C#N)[C@H](/C=N/O)CS[C@H]1S(=O)(=O)CN	4.6
C[C@@H](O[C@H]1CCC[C@@H]1S(C)(=O)=O)Sc1nnno1	0.0

**C3H4BrNS (±0.3 kcal/mol)**

isomer	ΔH relative to the lowest isomer listed (kcal/mol)
S/N=C/C=C\Br	23.4
N#CC[C@@H](S)Br	0.0